Computed enthalpies of isomers (isolated molecules, 298.15 K, ±0.3 kcal/mol):

C6H7NOS

isomer: relative enthalpy (kcal/mol)
- CSc1ccnc(O)c1: 0.0
- CSc1ncccc1O: 6.8
- OCc1cccnc1S: 10.7
- C[S@@](=O)c1ccccn1: 25.3

C12H15N5O4

- N#CN1C[C@@H](CCO)[C@@H](C(=O)Oc2ccn[nH]2)[C@@H]1/C=N\O: 0.0
- N#CN1C[C@@H](CCO)[C@@H](C(=O)Oc2ccn[nH]2)[C@@H]1/C=N/O: 0.2
- N#CN1C[C@@H](CCO)[C@H](C(=O)Oc2ccn[nH]2)[C@@H]1/C=N/O: 0.3
- N#CN1C[C@@H](CCO)[C@H](C(=O)Oc2ccn[nH]2)[C@@H]1/C=N\O: 1.4

C9H12NO2P

- C#CC[C@@H]1C(=O)NC(=O)[C@H]1P(C)C: 0.0
- C#CC[C@@H]1C(=O)NC(=O)[C@@H]1P(C)C: 2.2